Effects of one substituent (calculated, isolated molecules, 298.15 K, ±2 kJ/mol):

**Bond dissociation enthalpy**

substituent: molecule | product | bond dissociation enthalpy (kJ/mol)
acetyl: CC(=O)C(Br)CCB(O)O | CC(=O)[CH]CCB(O)O + [Br] | 242.6
4-chlorophenyl: OB(O)CCC(Br)c1ccc(Cl)cc1 | OB(O)CC[CH]c1ccc(Cl)cc1 + [Br] | 247.2
mercapto: OB(O)CCC(S)Br | OB(O)CC[CH]S + [Br] | 263.8
trifluoromethyl: OB(O)CCC(Br)C(F)(F)F | OB(O)CC[CH]C(F)(F)F + [Br] | 289.5
chloromethyl: OB(O)CCC(Br)CCl | OB(O)CC[CH]CCl + [Br] | 293.0
H: OB(O)CCCBr | [CH2]CCB(O)O + [Br] | 297.5

substituent: molecule | product | bond dissociation enthalpy (kJ/mol)
dihydroxyboryl: CS(=O)CCB(O)O | CS(=O)[CH]CB(O)O + [H] | 402.4
carboxy: CS(=O)CCC(=O)O | CS(=O)[CH]CC(=O)O + [H] | 402.6
dimethylphosphino: CP(C)CCS(C)=O | CP(C)C[CH]S(C)=O + [H] | 407.1
4-methylphenyl: Cc1ccc(CCS(C)=O)cc1 | Cc1ccc(C[CH]S(C)=O)cc1 + [H] | 410.4
ethyl: CCCCS(C)=O | CCC[CH]S(C)=O + [H] | 410.7
4-(trifluoromethyl)phenyl: CS(=O)CCc1ccc(C(F)(F)F)cc1 | CS(=O)[CH]Cc1ccc(C(F)(F)F)cc1 + [H] | 410.7
H: CCS(C)=O | C[CH]S(C)=O + [H] | 411.1
2-thienyl: CS(=O)CCc1cccs1 | CS(=O)[CH]Cc1cccs1 + [H] | 411.9
trifluoromethyl: CS(=O)CCC(F)(F)F | CS(=O)[CH]CC(F)(F)F + [H] | 412.7
hydroxymethyl: CS(=O)CCCO | CS(=O)[CH]CCO + [H] | 413.5
dimethylamino: CN(C)CCS(C)=O | CN(C)C[CH]S(C)=O + [H] | 414.1
propynyl: CC#CCCS(C)=O | CC#CC[CH]S(C)=O + [H] | 416.3

**Deprotonation enthalpy**

substituent: molecule | product | deprotonation enthalpy (kJ/mol)
methylsulfonyl: CS(=O)(=O)C1CC(=O)NC1=O | CS(=O)(=O)C1CC(=O)[N-]C1=O | 1379.9
acetamido: CC(=O)NC1CC(=O)NC1=O | CC(=O)NC1CC(=O)[N-]C1=O | 1399.7
formyl: O=CC1CC(=O)NC1=O | O=CC1CC(=O)[N-]C1=O | 1399.9
mercapto: O=C1CC(S)C(=O)N1 | O=C1CC(S)C(=O)[N-]1 | 1403.8
fluoro: O=C1CC(F)C(=O)N1 | O=C1CC(F)C(=O)[N-]1 | 1403.8
acetoxy: CC(=O)OC1CC(=O)NC1=O | CC(=O)OC1CC(=O)[N-]C1=O | 1409.0
2-thienyl: O=C1CC(c2cccs2)C(=O)N1 | O=C1CC(c2cccs2)C(=O)[N-]1 | 1411.6
4-aminophenyl: Nc1ccc(C2CC(=O)NC2=O)cc1 | Nc1ccc(C2CC(=O)[N-]C2=O)cc1 | 1426.9
trimethylsilyl: C[Si](C)(C)C1CC(=O)NC1=O | C[Si](C)(C)C1CC(=O)[N-]C1=O | 1430.6
methoxymethyl: COCC1CC(=O)NC1=O | COCC1CC(=O)[N-]C1=O | 1430.7
tert-butyl: CC(C)(C)C1CC(=O)NC1=O | CC(C)(C)C1CC(=O)[N-]C1=O | 1431.0
methyl: CC1CC(=O)NC1=O | CC1CC(=O)[N-]C1=O | 1435.1